Relaxed molecules: calculated positions (bohr); atoms in the order of the SMILES, hydrogens last

20
C8H7F2NOS
O 0.823 5.498 1.009
C -0.144 3.910 -0.310
C 1.177 2.626 -2.507
C 1.611 -0.116 -1.948
C 0.183 -2.137 -2.690
C 1.074 -4.471 -1.701
C 3.158 -4.173 -0.212
S 4.049 -1.069 -0.014
N -2.689 3.187 -0.037
C -3.431 1.769 1.736
C -1.789 0.604 3.751
F -2.690 1.328 6.034
F -2.025 -1.943 3.612
H 2.941 3.629 -2.829
H -0.010 2.787 -4.182
H -1.446 -1.951 -3.905
H 0.211 -6.279 -2.076
H 4.224 -5.604 0.762
H -5.428 1.311 1.884
H 0.201 1.098 3.623

Bonds of each atom but hydrogen, with their lengths:
O1: C2 2.280
C2: O1 2.280, C3 2.867, N9 2.660
C3: C2 2.867, C4 2.832, H14 2.055, H15 2.059
C4: C3 2.832, C5 2.583, S8 3.255
C5: C4 2.583, C6 2.687, H16 2.041
C6: C5 2.687, C7 2.579, H17 2.038
C7: C6 2.579, S8 3.235, H18 2.033
S8: C4 3.255, C7 3.235
N9: C2 2.660, C10 2.388
C10: N9 2.388, C11 2.848, H19 2.054
C11: C10 2.848, F12 2.559, F13 2.562, H20 2.054
F12: C11 2.559
F13: C11 2.562

Double bonds: O1=C2, N9=C10
Aromatic bonds: C4:C5, C4:S8, C5:C6, C6:C7, C7:S8

SMILES: O=C(Cc1cccs1)/N=C\C(F)F


19
C7H11N
C 3.523 -0.098 3.826
C 1.637 1.379 3.010
N -0.854 0.671 2.611
C -1.396 -2.005 2.737
C -2.131 1.995 0.568
C -1.368 1.144 -1.967
C -0.685 0.353 -3.993
C 0.140 -0.589 -6.450
H 5.347 0.733 4.195
H 3.301 -2.097 4.163
H 1.979 3.367 2.667
H -3.411 -2.290 2.444
H -0.896 -2.716 4.600
H -0.354 -3.085 1.309
H -4.161 1.735 0.797
H -1.748 4.009 0.772
H 2.121 -1.141 -6.387
H -0.969 -2.227 -7.016
H -0.075 0.861 -7.892

Bonds of each atom but hydrogen, with their lengths:
C1: C2 2.531, H9 2.038, H10 2.039
C2: C1 2.531, N3 2.620, H11 2.046
N3: C2 2.620, C4 2.733, C5 2.749
C4: N3 2.733, H12 2.056, H13 2.056, H14 2.072
C5: N3 2.749, C6 2.781, H15 2.059, H16 2.060
C6: C5 2.781, C7 2.280
C7: C6 2.280, C8 2.758
C8: C7 2.758, H17 2.057, H18 2.057, H19 2.056

Double bond: C1=C2
Triple bond: C6#C7

SMILES: C=CN(C)CC#CC


20
C6H12OSi
C 0.538 3.920 -1.922
C 0.100 1.710 -0.771
C -2.259 1.297 0.606
C -2.927 -0.827 1.836
Si -5.980 -1.127 3.515
C 1.973 -0.413 -0.832
O 4.125 0.273 -2.227
C 5.901 -1.708 -2.284
H -0.853 5.414 -1.841
H 2.269 4.252 -2.947
H -3.548 2.894 0.596
H -1.622 -2.412 1.834
H -7.503 -3.213 2.456
H -5.585 -1.665 6.226
H -7.379 1.270 3.242
H 2.511 -0.916 1.109
H 1.087 -2.095 -1.669
H 5.103 -3.402 -3.161
H 6.545 -2.189 -0.379
H 7.503 -1.063 -3.394

Bonds of each atom but hydrogen, with their lengths:
C1: C2 2.530, H9 2.043, H10 2.039
C2: C1 2.530, C3 2.763, C6 2.832
C3: C2 2.763, C4 2.544, H11 2.052
C4: C3 2.544, Si5 3.497, H12 2.053
Si5: C4 3.497, H13 2.791, H14 2.792, H15 2.789
C6: C2 2.832, O7 2.655, H16 2.076, H17 2.077
O7: C6 2.655, C8 2.661
C8: O7 2.661, H18 2.068, H19 2.068, H20 2.053

Double bonds: C1=C2, C3=C4

SMILES: C=C(/C=C/[SiH3])COC


30
C12H13F3O2
O -0.473 -6.071 -0.988
C -1.698 -6.420 -3.336
C -3.922 -4.611 -3.679
C -3.014 -1.936 -3.759
C -3.152 -0.334 -1.815
C -2.044 2.275 -1.846
O -3.919 4.128 -1.342
C -0.006 2.503 0.144
C 2.258 1.203 -0.198
C 4.145 1.289 1.621
C 3.763 2.697 3.805
C 5.751 2.835 5.818
F 4.899 1.944 8.032
F 7.814 1.510 5.225
F 6.487 5.222 6.239
C 1.516 4.011 4.160
C -0.368 3.913 2.334
H -0.123 -4.298 -0.796
H -0.366 -6.196 -4.903
H -2.364 -8.364 -3.344
H -5.232 -4.871 -2.113
H -4.903 -5.092 -5.430
H -2.056 -1.327 -5.471
H -4.085 -0.886 -0.073
H -1.183 2.614 -3.699
H -5.291 3.837 -2.492
H 2.553 0.110 -1.905
H 5.893 0.277 1.347
H 1.236 5.105 5.862
H -2.112 4.936 2.593

Bonds of each atom but hydrogen, with their lengths:
O1: C2 2.671, H18 1.817
C2: O1 2.671, C3 2.887, H19 2.069, H20 2.055
C3: C2 2.887, C4 2.826, H21 2.058, H22 2.064
C4: C3 2.826, C5 2.523, H23 2.054
C5: C4 2.523, C6 2.835, H24 2.052
C6: C5 2.835, O7 2.684, C8 2.858, H25 2.071
O7: C6 2.684, H26 1.814
C8: C6 2.858, C9 2.633, C17 2.630
C9: C8 2.633, C10 2.622, H27 2.048
C10: C9 2.622, C11 2.626, H28 2.038
C11: C10 2.626, C12 2.833, C16 2.627
C12: C11 2.833, F13 2.534, F14 2.523, F15 2.533
F13: C12 2.534
F14: C12 2.523
F15: C12 2.533
C16: C11 2.627, C17 2.626, H29 2.043
C17: C8 2.630, C16 2.626, H30 2.038

Double bond: C4=C5
Aromatic bonds: C8:C9, C8:C17, C9:C10, C10:C11, C11:C16, C16:C17

SMILES: OCC/C=C/[C@@H](O)c1ccc(C(F)(F)F)cc1


25
C9H13O2P
C 5.532 -0.299 -2.512
P 4.741 -1.855 0.400
C 5.371 0.419 2.840
O 5.914 -4.356 0.772
C 1.306 -2.080 0.325
O 0.283 0.364 -0.050
C -2.292 0.569 -0.154
C -3.943 -1.459 0.088
C -6.539 -1.023 -0.050
C -7.481 1.393 -0.424
C -5.802 3.408 -0.665
C -3.221 3.007 -0.532
H 5.084 -1.556 -4.076
H 4.475 1.455 -2.710
H 7.552 0.093 -2.537
H 4.335 2.163 2.497
H 7.391 0.801 2.895
H 4.800 -0.379 4.650
H 0.678 -2.903 2.114
H 0.782 -3.368 -1.203
H -3.252 -3.354 0.378
H -7.820 -2.602 0.140
H -9.494 1.708 -0.527
H -6.512 5.301 -0.956
H -1.893 4.548 -0.713

Bonds of each atom but hydrogen, with their lengths:
C1: P2 3.395, H13 2.056, H14 2.057, H15 2.058
P2: C1 3.395, C3 3.394, O4 2.787, C5 3.443
C3: P2 3.394, H16 2.057, H17 2.057, H18 2.059
O4: P2 2.787
C5: P2 3.443, O6 2.676, H19 2.067, H20 2.066
O6: C5 2.676, C7 2.585
C7: O6 2.585, C8 2.626, C12 2.636
C8: C7 2.626, C9 2.636, H21 2.038
C9: C8 2.636, C10 2.620, H22 2.042
C10: C9 2.620, C11 2.634, H23 2.040
C11: C10 2.634, C12 2.615, H24 2.043
C12: C7 2.636, C11 2.615, H25 2.042

Double bond: P2=O4
Aromatic bonds: C7:C8, C7:C12, C8:C9, C9:C10, C10:C11, C11:C12

SMILES: CP(C)(=O)COc1ccccc1


26
C7H17OP
C 6.236 -2.599 -4.364
C 3.539 -1.652 -4.061
C 2.948 -0.849 -1.365
C 0.238 0.056 -1.039
C -0.332 0.885 1.664
P -3.478 2.173 2.008
C -3.685 3.062 5.288
C -5.586 -0.488 1.712
O -4.041 4.250 0.230
H 7.592 -1.139 -3.842
H 6.578 -4.231 -3.153
H 6.627 -3.162 -6.305
H 3.211 -0.055 -5.327
H 2.214 -3.129 -4.634
H 4.243 0.660 -0.799
H 3.306 -2.433 -0.083
H -1.051 -1.462 -1.592
H -0.136 1.634 -2.313
H -0.081 -0.678 2.992
H 0.973 2.385 2.227
H -2.383 4.616 5.640
H -3.225 1.487 6.532
H -5.598 3.710 5.685
H -5.090 -2.003 3.014
H -7.503 0.149 2.102
H -5.518 -1.190 -0.220

Bonds of each atom but hydrogen, with their lengths:
C1: C2 2.874, H10 2.060, H11 2.061, H12 2.058
C2: C1 2.874, C3 2.874, H13 2.064, H14 2.065
C3: C2 2.874, C4 2.876, H15 2.067, H16 2.069
C4: C3 2.876, C5 2.884, H17 2.067, H18 2.062
C5: C4 2.884, P6 3.417, H19 2.066, H20 2.066
P6: C5 3.417, C7 3.405, C8 3.408, O9 2.791
C7: P6 3.405, H21 2.058, H22 2.059, H23 2.058
C8: P6 3.408, H24 2.058, H25 2.057, H26 2.057
O9: P6 2.791

Double bond: P6=O9

SMILES: CCCCCP(C)(C)=O


14
C4H7NO2
C -0.083 1.137 -3.100
C -0.520 0.176 -0.479
N -2.217 1.012 1.022
O -3.609 2.954 -0.126
C 1.106 -1.884 0.515
C 1.869 -1.966 3.157
O 3.597 -1.115 1.249
H -1.721 0.744 -4.286
H 1.582 0.257 -3.918
H 0.170 3.177 -3.069
H -4.782 3.408 1.179
H 1.075 -3.628 -0.564
H 2.350 -3.763 4.003
H 1.187 -0.508 4.413

Bonds of each atom but hydrogen, with their lengths:
C1: C2 2.826, H8 2.060, H9 2.053, H10 2.056
C2: C1 2.826, N3 2.415, C5 2.806
N3: C2 2.415, O4 2.651
O4: N3 2.651, H11 1.812
C5: C2 2.806, C6 2.751, O7 2.708, H12 2.051
C6: C5 2.751, O7 2.711, H13 2.044, H14 2.042
O7: C5 2.708, C6 2.711

Double bond: C2=N3

SMILES: C/C(=N\O)[C@@H]1CO1


24
C12H11Cl
C 0.531 7.458 4.541
C -0.313 5.729 2.920
C 0.152 2.950 3.196
C 1.603 1.898 1.049
C 2.766 2.145 -1.087
C 2.520 -0.528 -0.128
C 0.702 -2.335 -1.294
C -1.511 -1.509 -2.469
C -3.199 -3.210 -3.537
C -2.669 -5.779 -3.433
Cl -4.766 -7.914 -4.762
C -0.484 -6.657 -2.278
C 1.182 -4.925 -1.218
H 1.614 6.922 6.189
H 0.163 9.447 4.265
H -1.379 6.312 1.271
H -1.636 1.921 3.314
H 1.164 2.564 4.953
H 3.422 3.289 -2.629
H 4.177 -1.441 0.676
H -1.919 0.493 -2.557
H -4.910 -2.565 -4.444
H -0.100 -8.659 -2.218
H 2.889 -5.602 -0.316

Bonds of each atom but hydrogen, with their lengths:
C1: C2 2.516, H14 2.044, H15 2.041
C2: C1 2.516, C3 2.831, H16 2.048
C3: C2 2.831, C4 2.797, H17 2.066, H18 2.064
C4: C3 2.797, C5 2.445, C6 2.848
C5: C4 2.445, C6 2.850, H19 2.029
C6: C4 2.848, C5 2.850, C7 2.816, H20 2.056
C7: C6 2.816, C8 2.638, C13 2.635
C8: C7 2.638, C9 2.624, H21 2.045
C9: C8 2.624, C10 2.625, H22 2.041
C10: C9 2.625, Cl11 3.274, C12 2.623
Cl11: C10 3.274
C12: C10 2.623, C13 2.627, H23 2.039
C13: C7 2.635, C12 2.627, H24 2.046

Double bonds: C1=C2, C4=C5
Aromatic bonds: C7:C8, C7:C13, C8:C9, C9:C10, C10:C12, C12:C13

SMILES: C=CCC1=C[C@@H]1c1ccc(Cl)cc1